## Computed conformers (gas phase, atoms numbered as in the SMILES, hydrogens last, ±0.4 kJ/mol)

### O=C(O)[C@]12CCCCC[C@@H]1CCCSC2

| conformer | shape | relative energy (kJ/mol) |
| --- | --- | --- |
| 1 | O1-C2-O3-H16 1°; O1-C2-C4-C5 96° | 0.0 |
| 2 | O1-C2-O3-H16 2°; O1-C2-C4-C5 102° | 5.3 |
| 3 | O1-C2-O3-H16 0°; O1-C2-C4-C5 -22° | 6.3 |
| 4 | O1-C2-O3-H16 0°; O1-C2-C4-C5 -108° | 6.3 |
| 5 | O1-C2-O3-H16 -1°; O1-C2-C4-C5 102° | 8.8 |

### O=C(O)[C@]12CCCCSC[C@@H]1COC2

| conformer | shape | relative energy (kJ/mol) |
| --- | --- | --- |
| 1 | O1-C2-O3-H15 0°; O1-C2-C4-C5 139° | 0.0 |
| 2 | O1-C2-O3-H15 0°; O1-C2-C4-C5 147° | 4.6 |
| 3 | O1-C2-O3-H15 -1°; O1-C2-C4-C5 -21° | 5.2 |
| 4 | O1-C2-O3-H15 1°; O1-C2-C4-C5 135° | 8.9 |
| 5 | O1-C2-O3-H15 -174°; O1-C2-C4-C5 18°; hydrogen bond O3-H···O13 1.79 Å | 15.2 |

### O=C(O)[C@]12CCCN[C@H]1CCN2

| conformer | shape | relative energy (kJ/mol) |
| --- | --- | --- |
| 1 | O1-C2-O3-H13 179°; O1-C2-C4-C5 69°; C2 on C4 equatorial; N12 on C4 axial; C10 on C9 equatorial; hydrogen bond O3-H···N12 1.86 Å | 0.0 |
| 2 | O1-C2-O3-H13 0°; O1-C2-C4-C5 -110°; C2 on C4 equatorial; N12 on C4 axial; C10 on C9 equatorial | 5.4 |
| 3 | O1-C2-O3-H13 -1°; O1-C2-C4-C5 75°; C2 on C4 equatorial; N12 on C4 axial; C10 on C9 equatorial | 9.6 |
| 4 | O1-C2-O3-H13 -172°; O1-C2-C4-C5 -101°; C2 on C4 axial; N12 on C4 equatorial; C10 on C9 axial; hydrogen bond O3-H···N8 1.90 Å | 11.0 |
| 5 | O1-C2-O3-H13 178°; O1-C2-C4-C5 60°; hydrogen bond O3-H···N12 1.84 Å | 14.4 |

### O=C(O)[C@]12CCCO[C@H]1CC2

| conformer | shape | relative energy (kJ/mol) |
| --- | --- | --- |
| 1 | O1-C2-O3-H12 -1°; O1-C2-C4-C5 -167°; C2 on C4 axial; C11 on C4 axial; C10 on C9 axial | 0.0 |
| 2 | O1-C2-O3-H12 0°; O1-C2-C4-C5 -121° | 4.0 |
| 3 | O1-C2-O3-H12 0°; O1-C2-C4-C5 127° | 4.4 |
| 4 | O1-C2-O3-H12 0°; O1-C2-C4-C5 -71° | 4.9 |
| 5 | O1-C2-O3-H12 -177°; O1-C2-C4-C5 -92°; C2 on C4 axial; C11 on C4 axial; C10 on C9 axial | 12.8 |